Proton affinities, computed (isolated molecules, 298.15 K, ±1.9 kJ/mol):

CC(C)CC=NCCl:

ion formed	atom	proton affinity (kJ/mol)
CC(C)CC=[NH+]CCl	N	916

CC(C)CC=NCF:

ion formed	atom	proton affinity (kJ/mol)
CC(C)CC=[NH+]CF	N	903